Computed geometry (gas phase, Å, at the energy minimum)

28
C9H16O3
H 2.13 0.56 -1.12
C 3.31 -1.18 -1.01
O 0.06 -0.16 0.04
H -0.77 2.10 0.92
H -3.33 1.54 -0.74
C -3.38 -0.10 1.46
C -1.64 1.69 1.42
H -2.93 -0.10 -1.24
H -3.12 -0.36 2.49
C 1.08 -1.04 -0.05
C 2.22 -0.45 -0.78
H -1.46 -1.54 0.22
H 4.63 -1.25 -2.66
H -0.82 -0.91 1.74
C -1.10 -0.64 0.72
O 4.48 0.67 -2.09
H 3.33 -2.21 -0.65
C -2.16 0.45 0.71
H 4.48 1.19 -1.28
H -4.17 0.64 1.48
H -3.77 -1.00 0.97
H -1.70 1.16 -1.28
C 4.52 -0.70 -1.73
H 5.41 -0.92 -1.13
H -2.42 2.46 1.44
O 1.04 -2.15 0.42
H -1.37 1.47 2.45
C -2.55 0.78 -0.73
SMILES: CC(C)(C)COC(=O)/C=C/CO

24
C6H14N2O2
H 0.31 -1.41 -1.90
C 2.20 -0.17 1.99
C -0.21 -0.51 2.63
H 0.64 1.29 -2.56
H -0.47 -0.46 0.17
C -0.30 -0.57 -2.25
H -0.15 -1.58 2.41
H -0.36 -0.58 -3.34
N 0.26 0.69 -1.86
H 2.31 -1.24 1.80
H -2.66 0.02 -3.25
H 0.68 1.33 1.96
N 0.38 0.04 0.36
O -1.57 -0.81 -1.69
C -2.55 0.10 -2.16
C 0.80 0.92 -0.60
C 0.76 0.26 1.75
H -1.23 -0.18 2.47
H 2.48 0.03 3.02
H -3.49 -0.17 -1.69
O 1.56 1.85 -0.39
H 0.04 -0.37 3.68
H -2.30 1.13 -1.90
H 2.87 0.38 1.33
SMILES: COCNC(=O)NC(C)C

20
C8H9NO2
C -0.19 -1.95 -0.42
H 0.70 3.97 -0.85
C -1.61 -1.71 -0.83
H 0.23 2.35 -1.25
H -2.33 -1.63 -0.03
N 0.67 3.00 -0.62
H 0.87 -1.72 2.39
H 1.56 0.88 2.95
H 0.44 -2.03 -1.32
O 1.50 3.40 1.45
C 1.05 2.63 0.63
H -0.11 -2.89 0.12
C 0.89 1.19 0.92
C 1.16 0.48 2.04
H -3.05 -1.40 -2.34
O 0.39 0.38 -0.05
C 0.80 -0.87 1.75
C -2.01 -1.57 -2.09
H -1.31 -1.64 -2.91
C 0.34 -0.88 0.47
SMILES: C=CCc1ccc(C(N)=O)o1

21
C6H11NO3
H -1.32 -0.57 -3.09
H 1.06 1.35 0.12
H 3.27 -1.66 3.02
H 1.64 -2.22 3.37
H -3.05 0.24 -1.89
O 1.94 0.54 2.69
H -1.80 1.98 -0.56
H 2.36 -2.57 1.80
C 0.34 0.60 0.48
H -2.85 1.75 -2.78
C -1.31 1.38 -1.33
H -0.56 2.02 -1.81
H -0.24 1.09 1.26
O -1.68 0.24 -3.45
C -2.31 0.89 -2.36
O -0.72 -0.92 -1.01
N 1.00 -0.57 0.98
H 0.77 -1.44 0.53
C 1.75 -0.52 2.11
C 2.29 -1.83 2.59
C -0.58 0.24 -0.66
SMILES: CC(=O)NCC(=O)CCO

44
C15H27NO
H -3.39 2.72 3.36
C -2.43 2.35 2.98
H -1.12 -1.16 -2.47
H -3.21 1.94 1.03
H 0.21 0.59 4.36
C -0.37 -0.75 -0.50
H -0.77 1.66 0.86
N 0.46 -2.53 -1.97
C -0.34 1.11 3.56
H 3.34 0.40 -1.29
C -2.67 1.40 1.81
H -1.87 3.22 2.63
C -1.65 1.67 4.10
H -2.25 -0.97 0.50
H 2.18 -2.18 -3.97
H 4.60 -1.09 -2.56
H -1.12 -0.72 2.74
H 2.96 1.22 -2.80
H 0.39 -0.19 2.02
H 1.27 0.63 -0.17
H 0.11 -1.35 0.28
C -0.57 0.16 2.39
H 0.33 -2.92 -2.89
H -1.52 -2.40 -1.29
H 2.17 -1.89 -0.96
H 0.95 -0.13 -3.08
C 2.71 -2.09 -3.02
C -0.73 -1.73 -1.62
C 3.65 -0.86 -3.04
C 1.48 -0.26 -2.13
C 1.69 -1.75 -1.94
H -3.30 0.57 2.14
C -1.36 0.83 1.26
H -3.16 0.82 -0.62
H 0.29 1.94 3.24
H 0.07 1.19 -1.34
H 3.88 -0.57 -4.07
C -1.63 -0.14 0.11
H 3.23 -3.03 -2.83
O -2.33 0.49 -0.96
H -1.47 2.36 4.92
C 0.62 0.31 -1.00
C 2.90 0.26 -2.28
H -2.25 0.85 4.51
SMILES: O[C@H](C1CCCCC1)[C@H]1CN[C@H]2CCC[C@@H]2C1

44
C15H27NO
H 2.16 0.80 -4.14
H -1.24 1.80 -2.26
H -0.24 2.64 -4.55
H 1.18 -0.01 -1.95
C 0.67 0.95 -1.79
H -2.02 -3.10 2.96
H 2.23 2.52 -4.46
H -1.23 0.25 0.23
C 1.51 2.02 -2.49
N -0.49 -2.25 0.98
H 1.65 1.17 0.09
H -2.01 -2.22 5.14
C -0.79 -0.66 2.79
H 1.00 0.42 2.30
H -0.20 -3.18 0.71
C -0.18 0.15 0.51
H 0.36 -0.47 4.60
H -1.85 -0.64 2.51
C 0.27 -1.28 0.19
H -0.54 -3.93 3.45
H -0.31 -2.57 5.39
H 1.04 3.00 -2.36
C -1.03 -2.16 4.68
C -1.01 -2.95 3.35
H 0.10 -1.50 -0.86
C 1.63 1.75 -3.99
C -0.67 -0.70 4.31
C 0.25 1.67 -4.63
H -1.60 0.58 -4.39
O 0.03 2.45 0.03
H 2.50 2.07 -2.03
H 0.58 3.14 -0.34
C -0.71 0.86 -2.44
C -0.06 0.43 2.02
C -0.61 0.61 -3.94
C 0.62 1.19 -0.28
H -0.16 -0.38 -4.11
H 1.35 -1.35 0.37
C -0.27 -2.03 2.39
H 0.81 -2.06 2.64
H -0.45 1.42 2.24
H -1.31 0.03 4.80
H -1.30 0.07 -1.98
H 0.34 1.45 -5.69
SMILES: O[C@H](C1CCCCC1)[C@H]1CN[C@@H]2CCC[C@H]2C1